Calculated vibrations of CN(C)[C@H]1C[C@](C)(OC(=O)c2ccccc2)C[C@@H]1C(F)(F)F, C16H20F3NO2 (gas phase, harmonic):

Harmonic vibrations (cm^-1): 28, 29, 35, 51, 78, 86, 123, 149, 159, 169, 182, 190, 224, 248, 262, 280, 287, 299, 317, 320, 339, 354, 410, 417, 428, 457, 460, 476, 500, 518, 540, 588, 593, 625, 671, 678, 698, 699, 721, 795, 820, 825, 866, 876, 884, 916, 935, 941, 957, 981, 1000, 1005, 1013, 1018, 1045, 1048, 1069, 1072, 1097, 1099, 1116, 1127, 1133, 1143, 1175, 1179, 1190, 1194, 1199, 1208, 1249, 1256, 1273, 1286, 1306, 1308, 1318, 1328, 1338, 1343, 1349, 1363, 1390, 1412, 1419, 1446, 1475, 1483, 1485, 1493, 1500, 1501, 1503, 1514, 1517, 1520, 1529, 1633, 1652, 1769, 2936, 2941, 2962, 3047, 3052, 3075, 3091, 3094, 3100, 3119, 3124, 3140, 3150, 3154, 3157, 3183, 3194, 3204, 3214, 3218
Zero-point energy: 902 kJ/mol
Entropy at 298.15 K (vibrations below 60 cm^-1 counted as 60): 611.8 J/(mol K)
Rotational constants (GHz): 0.437, 0.188, 0.179